Reaction enthalpies from bond strengths (computed, gas phase, 298.15 K, bond dissociation enthalpies in kJ/mol, machine-learned potential, ±2 kJ/mol)

CC(C)(C)NC1CCCC1 + O (water) → CC(C)(C)NO + C1CCCC1 (cyclopentane); broken N-C in CC(C)(C)NC1CCCC1 327.6, O-H in O (water) 496.4; formed N-O in CC(C)(C)NO 267.6, C-H in C1CCCC1 (cyclopentane) 402.0; ΔH 824.0 - 669.6 = 154.4 kJ/mol